# Conformers (computed, isolated molecules, atoms numbered as in the SMILES, hydrogens last, machine-learned potential, ±0.1 kcal/mol)

## CS(=O)(=O)[C@H]1[C@@H]2CCC[C@@H]21

conformer,shape,relative energy (kcal/mol)
1,C1-S2-C5-C6 81°,0.00
2,C1-S2-C5-C6 81°,3.57
3,C1-S2-C5-C6 -47°,4.02
4,C1-S2-C5-C6 -50°,7.54

## CS[C@@H]1[C@@H]2CCC[C@@H]21

conformer,shape,relative energy (kcal/mol)
1,C1-S2-C3-C4 152°,0.00
2,C1-S2-C3-C4 -76°,1.14

## CS[C@H]1[C@@H]2CCC[C@@H]21

conformer,shape,relative energy (kcal/mol)
1,C1-S2-C3-C4 -144°,0.00
2,C1-S2-C3-C4 74°,3.13
3,C1-S2-C3-C4 -49°,3.51
4,C1-S2-C3-C4 -54°,6.57

## Cc1ccc([C@H]2[C@@H]3CCC[C@@H]32)cc1

conformer,shape,relative energy (kcal/mol)
1,C4-C5-C6-C7 -35°,0.00
2,C4-C5-C6-C7 55°,1.23
3,C4-C5-C6-C7 -35°,3.23
4,C4-C5-C6-C7 -126°,4.44

## Clc1ccc([C@@H]2[C@@H]3CCC[C@@H]32)cc1

conformer,shape,relative energy (kcal/mol)
1,C4-C5-C6-C7 -55°,0.00
2,C4-C5-C6-C7 -140°,2.22

## FC(F)(F)[C@@H]1[C@@H]2CCC[C@@H]21

conformer,shape,relative energy (kcal/mol)
1,F1-C2-C5-C6 -23°,0.00
2,F1-C2-C5-C6 -83°,0.98